**Geometry and vibrations (computed, isolated molecules, Å, at the energy minimum)**

O=S(=O)(Nc1cn[nH]c1)[C@H]1CCSC[C@H]1COC1CCCCC1, C15H25N3O3S2

48
C15H25N3O3S2
O 2.1571 0.3001 2.2901
S 2.5789 -0.2447 1.0332
O 3.8198 -0.9498 0.9587
N 1.4169 -1.2273 0.3836
C 1.4004 -2.5532 0.8947
C 1.8586 -3.7122 0.2413
N 1.6934 -4.7902 0.9967
N 1.1339 -4.3231 2.1275
C 0.9438 -2.9882 2.1216
C 2.6320 1.1016 -0.1381
C 3.0332 0.6284 -1.5319
C 3.4565 1.8044 -2.4039
S 2.1580 3.0468 -2.6044
C 1.8355 3.3307 -0.8474
C 1.4238 2.0560 -0.1042
C 0.1124 1.5294 -0.6815
O -0.5702 0.7599 0.2973
C -1.8553 0.3075 -0.1368
C -2.9003 1.4084 -0.0291
C -4.2829 0.8816 -0.4060
C -4.6684 -0.3131 0.4587
C -3.6151 -1.4107 0.3624
C -2.2299 -0.8837 0.7261
H 0.5252 -0.7355 0.4744
H 2.3013 -3.7922 -0.7361
H 0.9230 -4.9676 2.8651
H 0.5273 -2.4522 2.9559
H 3.4757 1.6588 0.2884
H 3.8682 -0.0666 -1.4367
H 2.2101 0.0893 -1.9985
H 3.7019 1.4669 -3.4094
H 4.3430 2.2864 -1.9870
H 2.7244 3.7652 -0.3870
H 1.0386 4.0722 -0.8030
H 1.2352 2.3180 0.9395
H -0.5000 2.3871 -0.9730
H 0.2723 0.9271 -1.5797
H -1.7760 -0.0179 -1.1838
H -2.6341 2.2526 -0.6660
H -2.9044 1.7654 1.0044
H -5.0209 1.6785 -0.3114
H -4.2796 0.5782 -1.4574
H -4.7587 0.0108 1.4997
H -5.6435 -0.6987 0.1592
H -3.8728 -2.2487 1.0105
H -3.5940 -1.7989 -0.6602
H -2.2109 -0.5640 1.7719
H -1.4836 -1.6729 0.6117

Vibrational wavenumbers, cm⁻¹: 11, 16, 25, 39, 43, 51, 82, 88, 120, 136, 150, 162, 193, 217, 226, 244, 266, 291, 314, 321, 333, 354, 378, 403, 431, 442, 464, 470, 483, 517, 528, 538, 567, 577, 630, 644, 679, 693, 714, 729, 782, 798, 810, 815, 829, 840, 863, 875, 882, 908, 911, 939, 944, 946, 969, 970, 985, 1012, 1018, 1021, 1046, 1053, 1061, 1068, 1074, 1095, 1100, 1107, 1126, 1132, 1160, 1169, 1183, 1195, 1220, 1227, 1235, 1237, 1246, 1280, 1281, 1292, 1298, 1303, 1312, 1320, 1324, 1343, 1347, 1356, 1365, 1372, 1373, 1387, 1389, 1398, 1399, 1402, 1409, 1414, 1446, 1471, 1477, 1487, 1490, 1492, 1495, 1495, 1500, 1513, 1514, 1522, 1613, 2972, 3012, 3019, 3020, 3022, 3026, 3028, 3033, 3039, 3044, 3055, 3062, 3066, 3076, 3081, 3082, 3086, 3090, 3106, 3109, 3118, 3263, 3271, 3365, 3689
Zero-point energy: 255.9 kcal/mol
Entropy at 298.15 K (vibrations below 60 cm^-1 counted as 60): 650.6 J/(mol K)
Rotational constants (GHz): 0.219, 0.200, 0.118

O=S(=O)(Nc1cn[nH]c1)[C@H]1CCSC[C@@H]1COC1CCCCC1, C15H25N3O3S2

48
C15H25N3O3S2
O -0.3538 -0.7936 -3.9404
S 0.5135 -0.0255 -3.1053
O 1.6845 0.6017 -3.6328
N -0.3798 1.2044 -2.4949
C -1.6152 1.0158 -1.8537
C -2.2050 1.8847 -0.9150
N -3.3829 1.4248 -0.5032
N -3.5402 0.2754 -1.1667
C -2.5143 -0.0185 -2.0028
C 0.9292 -1.0636 -1.7089
C 1.4385 -2.4246 -2.1965
C 2.8604 -2.3996 -2.7381
S 4.0461 -1.8964 -1.4715
C 3.3077 -0.2857 -1.1099
C 1.8385 -0.3560 -0.6942
C 1.6741 -1.0298 0.6700
O 0.3103 -1.0784 1.0447
C -0.0636 -0.2448 2.1359
C -1.5324 -0.5245 2.3920
C -2.0728 0.3312 3.5329
C -1.8464 1.8132 3.2564
C -0.3679 2.0909 3.0087
C 0.1646 1.2361 1.8604
H 0.1660 2.0055 -2.2224
H -1.8275 2.8200 -0.5368
H -4.3740 -0.2616 -1.0204
H -2.4977 -0.8908 -2.6291
H -0.0416 -1.2096 -1.2283
H 1.3932 -3.1128 -1.3511
H 0.7552 -2.7975 -2.9599
H 2.9484 -1.7344 -3.5971
H 3.1609 -3.3986 -3.0488
H 3.4221 0.3532 -1.9826
H 3.8989 0.1376 -0.2969
H 1.4797 0.6724 -0.5823
H 2.2680 -0.4904 1.4131
H 2.0526 -2.0513 0.6291
H 0.5223 -0.5351 3.0203
H -1.6586 -1.5871 2.6017
H -2.0800 -0.3012 1.4714
H -1.5691 0.0563 4.4647
H -3.1343 0.1280 3.6761
H -2.4233 2.1026 2.3732
H -2.2092 2.4148 4.0908
H -0.2061 3.1472 2.7895
H 0.1989 1.8684 3.9181
H 1.2261 1.4391 1.7032
H -0.3641 1.4881 0.9375

Vibrational wavenumbers, cm⁻¹: 19, 25, 37, 46, 55, 71, 88, 101, 134, 137, 162, 191, 219, 226, 231, 252, 268, 296, 317, 329, 337, 350, 372, 390, 401, 423, 426, 444, 465, 471, 516, 533, 545, 554, 605, 639, 664, 688, 693, 731, 740, 782, 800, 804, 807, 829, 836, 848, 863, 902, 909, 912, 926, 946, 947, 967, 968, 994, 1023, 1028, 1047, 1053, 1058, 1072, 1074, 1090, 1097, 1128, 1140, 1149, 1158, 1174, 1180, 1185, 1198, 1220, 1239, 1250, 1266, 1279, 1293, 1294, 1297, 1304, 1324, 1330, 1336, 1338, 1342, 1346, 1354, 1372, 1382, 1387, 1391, 1397, 1398, 1400, 1401, 1414, 1420, 1464, 1470, 1480, 1484, 1487, 1494, 1494, 1499, 1513, 1520, 1530, 1634, 2962, 3018, 3019, 3025, 3027, 3028, 3030, 3033, 3050, 3059, 3061, 3062, 3074, 3080, 3082, 3085, 3090, 3091, 3101, 3120, 3123, 3244, 3288, 3619, 3686
Zero-point energy: 255.9 kcal/mol
Entropy at 298.15 K (vibrations below 60 cm^-1 counted as 60): 645.1 J/(mol K)
Rotational constants (GHz): 0.321, 0.180, 0.134

O=S(=O)(Nc1cnc(OC(F)(F)F)cn1)c1ccnnn1, C8H5F3N6O3S

26
C8H5F3N6O3S
O -2.3653 -1.1178 -1.3460
S -1.6356 -2.0534 -0.5683
O -1.9067 -3.4495 -0.5812
N -0.0530 -1.8944 -0.9365
C 0.6163 -0.6471 -0.9736
C 0.1605 0.4234 -1.7334
N 0.8245 1.5802 -1.7380
C 1.9214 1.6309 -1.0205
O 2.6736 2.7766 -0.9607
C 2.2847 3.8805 -1.6610
F 1.1055 4.3355 -1.2724
F 2.2477 3.6612 -2.9661
F 3.1940 4.8080 -1.4184
C 2.4119 0.5495 -0.2929
N 1.7416 -0.5938 -0.2682
C -1.7650 -1.5435 1.1366
C -2.3025 -2.3761 2.0951
C -2.3383 -1.8190 3.3606
N -1.8702 -0.5940 3.6165
N -1.3524 0.1328 2.6413
N -1.3024 -0.3239 1.4013
H 0.5128 -2.6280 -0.5283
H -0.7380 0.3552 -2.3262
H 3.3342 0.6203 0.2648
H -2.6580 -3.3677 1.8621
H -2.7414 -2.3457 4.2135

Vibrational wavenumbers, cm⁻¹: 16, 19, 32, 44, 70, 84, 105, 135, 162, 183, 249, 267, 282, 306, 324, 356, 368, 404, 417, 434, 456, 507, 535, 546, 574, 583, 627, 629, 637, 676, 688, 718, 768, 782, 800, 832, 869, 877, 923, 942, 946, 956, 962, 1008, 1014, 1047, 1092, 1139, 1180, 1193, 1221, 1240, 1258, 1264, 1282, 1307, 1309, 1332, 1369, 1411, 1425, 1460, 1515, 1570, 1586, 1604, 1643, 3205, 3210, 3230, 3232, 3555
Zero-point energy: 98.6 kcal/mol
Entropy at 298.15 K (vibrations below 60 cm^-1 counted as 60): 566.3 J/(mol K)
Rotational constants (GHz): 0.596, 0.145, 0.130

O=S(=O)(Nc1cnc[nH]1)[C@H]1CSc2nnncc21, C8H8N6O2S2

26
C8H8N6O2S2
O -2.3379 -2.2666 0.6739
S -1.5789 -1.0612 0.7596
O -1.9818 0.0374 1.5707
N -1.3595 -0.5694 -0.7916
C -1.1905 0.7846 -1.1303
C -1.9716 1.8922 -0.9491
N -1.3270 3.0070 -1.4199
C -0.1734 2.5772 -1.8789
N -0.0325 1.2379 -1.7259
C 0.0709 -1.4979 1.3363
C 0.6268 -2.7618 0.6595
S 1.8423 -2.2636 -0.6095
C 1.9407 -0.6548 0.0485
N 2.7877 0.2463 -0.4308
N 2.7808 1.4684 0.1116
N 1.9686 1.7929 1.0875
C 1.0756 0.8985 1.5576
C 1.0204 -0.3780 1.0562
H -1.8590 -1.1696 -1.4320
H -2.9415 1.9402 -0.4870
H 0.5922 3.1870 -2.3254
H 0.7589 0.6794 -1.9971
H -0.0888 -1.6600 2.4028
H -0.1641 -3.3444 0.1951
H 1.1352 -3.3818 1.3932
H 0.4063 1.2600 2.3252

Vibrational wavenumbers, cm⁻¹: 27, 31, 68, 91, 94, 116, 144, 179, 238, 272, 288, 313, 339, 356, 372, 414, 419, 496, 499, 530, 549, 563, 586, 646, 667, 680, 719, 748, 762, 784, 800, 845, 871, 886, 901, 929, 942, 966, 968, 1030, 1033, 1086, 1111, 1147, 1149, 1163, 1187, 1219, 1226, 1260, 1270, 1292, 1300, 1321, 1371, 1383, 1391, 1434, 1454, 1496, 1502, 1553, 1599, 1618, 3082, 3091, 3148, 3209, 3266, 3270, 3572, 3640
Zero-point energy: 112.9 kcal/mol
Entropy at 298.15 K (vibrations below 60 cm^-1 counted as 60): 516.6 J/(mol K)
Rotational constants (GHz): 0.470, 0.437, 0.297

O=S(=O)(Nc1cncc(Br)c1)c1ccccc1, C11H9BrN2O2S

26
C11H9BrN2O2S
O -0.1836 -1.0208 -2.5889
S -0.7506 0.1906 -2.1008
O -1.6152 1.0038 -2.8872
N 0.5167 1.1878 -1.7069
C 1.4820 0.7551 -0.7656
C 1.6480 1.4434 0.4343
N 2.5487 1.1070 1.3550
C 3.3106 0.0395 1.1219
C 3.2017 -0.7053 -0.0480
Br 4.3231 -2.1961 -0.3036
C 2.2878 -0.3493 -1.0250
C -1.5350 -0.1588 -0.5657
C -1.1079 -1.2501 0.1853
C -1.6841 -1.4771 1.4297
C -2.6733 -0.6235 1.9067
C -3.0987 0.4589 1.1416
C -2.5285 0.6993 -0.1019
H 0.1769 2.1274 -1.5489
H 1.0269 2.3044 0.6545
H 4.0279 -0.2333 1.8834
H 2.1906 -0.9011 -1.9472
H -0.3503 -1.9107 -0.2104
H -1.3634 -2.3215 2.0221
H -3.1185 -0.8051 2.8744
H -3.8769 1.1113 1.5101
H -2.8549 1.5243 -0.7189

Vibrational wavenumbers, cm⁻¹: 14, 28, 39, 78, 105, 170, 188, 200, 225, 283, 297, 320, 340, 376, 408, 426, 453, 479, 531, 553, 582, 617, 621, 646, 693, 702, 722, 738, 768, 864, 868, 902, 923, 939, 950, 955, 998, 1015, 1016, 1036, 1045, 1100, 1116, 1119, 1178, 1181, 1197, 1210, 1238, 1271, 1322, 1326, 1347, 1374, 1435, 1464, 1481, 1490, 1516, 1607, 1624, 1631, 1636, 3157, 3190, 3196, 3199, 3206, 3213, 3217, 3228, 3558
Zero-point energy: 117.4 kcal/mol
Entropy at 298.15 K (vibrations below 60 cm^-1 counted as 60): 512.9 J/(mol K)
Rotational constants (GHz): 0.575, 0.195, 0.179

O=S(=O)(Nc1cncc(S/C=N\c2ccnnc2)n1)c1nncs1, C11H8N8O2S3

32
C11H8N8O2S3
O 2.1727 2.6292 -0.3748
S 1.1218 3.5053 0.0003
O 1.1975 4.9075 -0.2034
N 0.7915 3.3394 1.5982
C 0.4467 2.1266 2.1958
C 0.1359 2.0639 3.5576
N -0.1635 0.9065 4.1319
C -0.1481 -0.1867 3.3684
C 0.1383 -0.1036 2.0080
S 0.0546 -1.5566 1.0111
C 1.1043 -1.0528 -0.3228
N 1.2346 -1.6911 -1.4102
C 0.4490 -2.8227 -1.6636
C 0.9785 -4.0952 -1.7159
C 0.0985 -5.1255 -2.0365
N -1.1939 -4.9554 -2.3048
N -1.6995 -3.7217 -2.2699
C -0.9151 -2.6985 -1.9611
N 0.4216 1.0551 1.4208
C -0.3300 2.8853 -0.7918
N -1.5206 3.1723 -0.3607
N -2.4900 2.5890 -1.1250
C -1.9785 1.8895 -2.0994
S -0.2649 1.8654 -2.1642
H 0.4449 4.1908 2.0145
H 0.1333 2.9512 4.1766
H -0.3669 -1.1332 3.8419
H 1.6629 -0.1389 -0.1495
H 2.0238 -4.2812 -1.5184
H 0.4410 -6.1495 -2.0879
H -1.3906 -1.7260 -1.9512
H -2.5897 1.3612 -2.8138

Vibrational wavenumbers, cm⁻¹: 10, 19, 26, 36, 43, 47, 53, 70, 112, 133, 157, 174, 200, 218, 235, 266, 303, 324, 342, 350, 380, 389, 408, 441, 462, 488, 514, 522, 552, 570, 602, 622, 628, 633, 655, 668, 674, 729, 754, 760, 777, 787, 838, 840, 878, 882, 893, 914, 917, 933, 934, 986, 991, 1008, 1027, 1046, 1066, 1106, 1124, 1175, 1178, 1180, 1218, 1225, 1240, 1249, 1291, 1309, 1354, 1385, 1389, 1416, 1439, 1450, 1468, 1475, 1482, 1586, 1588, 1610, 1616, 1671, 3158, 3179, 3184, 3193, 3198, 3213, 3240, 3599
Zero-point energy: 129.3 kcal/mol
Entropy at 298.15 K (vibrations below 60 cm^-1 counted as 60): 636.6 J/(mol K)
Rotational constants (GHz): 0.321, 0.136, 0.114